# Calculated bond dissociation enthalpies (isolated molecules, 298.15 K, from a machine-learned potential, ±0.5 kcal/mol)

## CCCC(C)C1CC1

{"bond": "C-C", "radicals_formed": "[CH2]CC + C[CH]C1CC1", "bond_dissociation_enthalpy_kcal_per_mol": 85.8}
{"bond": "C-C", "radicals_formed": "CCC[CH]C1CC1 + [CH3]", "bond_dissociation_enthalpy_kcal_per_mol": 86.6}
{"bond": "C-C", "radicals_formed": "[CH2]C + [CH2]C(C)C1CC1", "bond_dissociation_enthalpy_kcal_per_mol": 88.3}
{"bond": "C-C", "radicals_formed": "[CH3] + [CH2]CC(C)C1CC1", "bond_dissociation_enthalpy_kcal_per_mol": 88.9}
{"bond": "C-H", "radicals_formed": "CCC[C](C)C1CC1 + [H]", "bond_dissociation_enthalpy_kcal_per_mol": 95.5}
{"bond": "C-C", "radicals_formed": "C[CH]CCC + [CH]1CC1", "bond_dissociation_enthalpy_kcal_per_mol": 97.0}
{"bond": "C-H", "radicals_formed": "C[CH]CC(C)C1CC1 + [H]", "bond_dissociation_enthalpy_kcal_per_mol": 98.4}
{"bond": "C-H", "radicals_formed": "CC[CH]C(C)C1CC1 + [H]", "bond_dissociation_enthalpy_kcal_per_mol": 98.9}
{"bond": "C-H", "radicals_formed": "[CH2]CCC(C)C1CC1 + [H]", "bond_dissociation_enthalpy_kcal_per_mol": 101.4}
{"bond": "C-H", "radicals_formed": "[CH2]C(CCC)C1CC1 + [H]", "bond_dissociation_enthalpy_kcal_per_mol": 101.7}
{"bond": "C-H", "radicals_formed": "CCCC(C)[C]1CC1 + [H]", "bond_dissociation_enthalpy_kcal_per_mol": 106.3}
{"bond": "C-H", "radicals_formed": "CCCC(C)C1[CH]C1 + [H]", "bond_dissociation_enthalpy_kcal_per_mol": 108.7}

## CC(C)c1ccsn1

{"bond": "C-C", "radicals_formed": "[CH3] + C[CH]c1ccsn1", "bond_dissociation_enthalpy_kcal_per_mol": 77.2}
{"bond": "C-H", "radicals_formed": "C[C](C)c1ccsn1 + [H]", "bond_dissociation_enthalpy_kcal_per_mol": 86.3}
{"bond": "C-C", "radicals_formed": "C[CH]C + [c]1ccsn1", "bond_dissociation_enthalpy_kcal_per_mol": 101.2}
{"bond": "C-H", "radicals_formed": "[CH2]C(C)c1ccsn1 + [H]", "bond_dissociation_enthalpy_kcal_per_mol": 101.8}
{"bond": "C-H", "radicals_formed": "CC(C)c1[c]csn1 + [H]", "bond_dissociation_enthalpy_kcal_per_mol": 115.8}
{"bond": "C-H", "radicals_formed": "CC(C)c1c[c]sn1 + [H]", "bond_dissociation_enthalpy_kcal_per_mol": 116.6}

## COCC1COC1=O

{"bond": "C-O", "radicals_formed": "[CH3] + [O]CC1COC1=O", "bond_dissociation_enthalpy_kcal_per_mol": 84.9}
{"bond": "C-O", "radicals_formed": "C[O] + [CH2]C1COC1=O", "bond_dissociation_enthalpy_kcal_per_mol": 85.7}
{"bond": "C-C", "radicals_formed": "[CH2]OC + O=C1[CH]CO1", "bond_dissociation_enthalpy_kcal_per_mol": 86.9}
{"bond": "C-H", "radicals_formed": "CO[CH]C1COC1=O + [H]", "bond_dissociation_enthalpy_kcal_per_mol": 94.1}
{"bond": "C-H", "radicals_formed": "[CH2]OCC1COC1=O + [H]", "bond_dissociation_enthalpy_kcal_per_mol": 97.2}
{"bond": "C-H", "radicals_formed": "COC[C]1COC1=O + [H]", "bond_dissociation_enthalpy_kcal_per_mol": 98.6}
{"bond": "C-H", "radicals_formed": "COCC1[CH]OC1=O + [H]", "bond_dissociation_enthalpy_kcal_per_mol": 102.0}

## SC1CC1

{"bond": "S-H", "radicals_formed": "[S]C1CC1 + [H]", "bond_dissociation_enthalpy_kcal_per_mol": 83.2}
{"bond": "C-S", "radicals_formed": "[SH] + [CH]1CC1", "bond_dissociation_enthalpy_kcal_per_mol": 83.5}
{"bond": "C-H", "radicals_formed": "S[C]1CC1 + [H]", "bond_dissociation_enthalpy_kcal_per_mol": 101.1}
{"bond": "C-H", "radicals_formed": "SC1[CH]C1 + [H]", "bond_dissociation_enthalpy_kcal_per_mol": 108.4}

## NC1COC1=O

{"bond": "C-N", "radicals_formed": "[NH2] + O=C1[CH]CO1", "bond_dissociation_enthalpy_kcal_per_mol": 86.1}
{"bond": "C-H", "radicals_formed": "N[C]1COC1=O + [H]", "bond_dissociation_enthalpy_kcal_per_mol": 87.1}
{"bond": "N-H", "radicals_formed": "[NH]C1COC1=O + [H]", "bond_dissociation_enthalpy_kcal_per_mol": 100.4}
{"bond": "C-H", "radicals_formed": "NC1[CH]OC1=O + [H]", "bond_dissociation_enthalpy_kcal_per_mol": 101.2}

## CS(=O)(=O)CSCF

{"bond": "C-S", "radicals_formed": "C[S](=O)=O + [CH2]SCF", "bond_dissociation_enthalpy_kcal_per_mol": 65.6}
{"bond": "C-S", "radicals_formed": "[CH3] + O=[S](=O)CSCF", "bond_dissociation_enthalpy_kcal_per_mol": 72.8}
{"bond": "C-S", "radicals_formed": "[CH2]S(C)(=O)=O + FC[S]", "bond_dissociation_enthalpy_kcal_per_mol": 76.5}
{"bond": "C-S", "radicals_formed": "CS(=O)(=O)C[S] + [CH2]F", "bond_dissociation_enthalpy_kcal_per_mol": 77.5}
{"bond": "C-H", "radicals_formed": "CS(=O)(=O)[CH]SCF + [H]", "bond_dissociation_enthalpy_kcal_per_mol": 96.2}
{"bond": "C-H", "radicals_formed": "CS(=O)(=O)CS[CH]F + [H]", "bond_dissociation_enthalpy_kcal_per_mol": 98.6}
{"bond": "C-H", "radicals_formed": "[CH2]S(=O)(=O)CSCF + [H]", "bond_dissociation_enthalpy_kcal_per_mol": 104.7}
{"bond": "C-F", "radicals_formed": "[CH2]SCS(C)(=O)=O + [F]", "bond_dissociation_enthalpy_kcal_per_mol": 106.0}